Computed vibrations (isolated molecules, harmonic):

O=C(Nc1cncnc1)c1ccc2c(c1)CCC2, C14H13N3O

Vibrational wavenumbers, cm⁻¹: 23, 32, 54, 79, 111, 165, 186, 203, 225, 250, 296, 343, 370, 415, 421, 462, 504, 527, 544, 568, 602, 624, 632, 680, 707, 737, 752, 779, 826, 846, 873, 879, 894, 914, 927, 934, 949, 968, 974, 999, 1021, 1052, 1067, 1095, 1128, 1145, 1156, 1182, 1194, 1206, 1215, 1227, 1250, 1284, 1295, 1302, 1310, 1329, 1346, 1361, 1371, 1442, 1460, 1467, 1486, 1487, 1509, 1524, 1558, 1614, 1622, 1629, 1663, 1747, 3031, 3035, 3057, 3100, 3102, 3120, 3140, 3172, 3191, 3198, 3200, 3246, 3627
Zero-point energy: 653 kJ/mol
Entropy at 298.15 K (vibrations below 60 cm^-1 counted as 60): 504.5 J/(mol K)
Rotational constants (GHz): 1.646, 0.163, 0.152

O=C(Nc1cncnc1)c1nccnn1, C8H6N6O

Vibrational wavenumbers, cm⁻¹: 34, 45, 66, 94, 146, 218, 239, 300, 340, 368, 414, 427, 471, 509, 623, 635, 646, 664, 728, 737, 761, 834, 858, 894, 912, 918, 978, 1003, 1012, 1028, 1053, 1070, 1114, 1132, 1179, 1182, 1209, 1216, 1300, 1327, 1374, 1383, 1445, 1459, 1471, 1572, 1578, 1592, 1615, 1633, 1777, 3148, 3185, 3201, 3213, 3244, 3558
Zero-point energy: 390 kJ/mol
Entropy at 298.15 K (vibrations below 60 cm^-1 counted as 60): 451.9 J/(mol K)
Rotational constants (GHz): 2.127, 0.288, 0.253

O=C(Nc1cncnc1)n1nnc(O/C=N/O)n1, C7H6N8O3

Vibrational wavenumbers, cm⁻¹: 22, 24, 33, 54, 54, 71, 127, 143, 190, 238, 294, 316, 336, 354, 364, 375, 390, 413, 498, 536, 613, 623, 628, 654, 669, 735, 743, 759, 822, 854, 895, 918, 920, 978, 1004, 1011, 1029, 1053, 1098, 1133, 1183, 1202, 1212, 1218, 1222, 1285, 1296, 1311, 1361, 1382, 1436, 1442, 1455, 1472, 1568, 1602, 1620, 1638, 1722, 1848, 3149, 3204, 3206, 3239, 3570, 3849
Zero-point energy: 423 kJ/mol
Entropy at 298.15 K (vibrations below 60 cm^-1 counted as 60): 532.7 J/(mol K)
Rotational constants (GHz): 1.471, 0.145, 0.132

O=C(Nc1cncnc1)n1nnc(O/C=N\O)n1, C7H6N8O3

Vibrational wavenumbers, cm⁻¹: 22, 28, 41, 54, 60, 74, 136, 149, 204, 233, 239, 327, 352, 363, 411, 413, 416, 498, 564, 598, 613, 627, 644, 657, 670, 735, 743, 760, 851, 862, 879, 898, 918, 968, 978, 1005, 1012, 1053, 1088, 1132, 1162, 1185, 1211, 1218, 1222, 1285, 1310, 1345, 1362, 1382, 1404, 1443, 1455, 1472, 1568, 1597, 1619, 1637, 1737, 1848, 3149, 3205, 3238, 3259, 3569, 3841
Zero-point energy: 425 kJ/mol
Entropy at 298.15 K (vibrations below 60 cm^-1 counted as 60): 528.2 J/(mol K)
Rotational constants (GHz): 1.175, 0.158, 0.139